Enthalpies of isomers, computed (gas phase, 298.15 K):

C17H19NO3S (±0.014 eV):

isomer: ΔH relative to the lowest isomer listed (eV)
- O=C[C@@]12CCC[C@@]13CCC[C@@]3(C(=O)Oc1cccnc1)CS2: 0.000
- O=C[C@@]12CCC[C@]13CCC[C@]3(C(=O)Oc1cccnc1)CS2: 0.306
- O=C[C@@]12CCC[C@]13CCC[C@@]3(C(=O)Oc1cccnc1)CS2: 2.498
- O=C[C@@]12CCC[C@@]13CCC[C@]3(C(=O)Oc1cccnc1)CS2: 0.396

C10H8BrN3 (±0.03 eV):

- Nc1nc(Br)cc(-c2ccccc2)n1: 0.000
- Nc1ccc(-c2nccc(Br)n2)cc1: 0.381
- Nc1ccc(-c2ccnc(Br)n2)cc1: 0.480
- Nc1cc(Br)nc(-c2ccccc2)n1: 0.023

C5H6F3NO3 (±0.01 eV):

- O=C(O)[C@@H]1N[C@H]1OCC(F)(F)F: 0.000
- O=C(O)[C@@H]1N[C@@H]1OCC(F)(F)F: 0.098

C11H13N (±0.01 eV):

- C=CC[C@H]1C=C[C@@H](CC#N)C=C1: 0.000
- C=CC[C@H]1C=C[C@H](CC#N)C=C1: 0.021

C11H15N3O (±0.03 eV):

- NC(=O)N1CCN(c2ccccc2)CC1: 0.000
- N[C@@H](C(=O)NCC1CC1)c1ccncc1: 0.976

C5H8F3NO (±0.009 eV):

- COC/N=C/CC(F)(F)F: 0.000
- COC/N=C\CC(F)(F)F: 0.194

C9H16O (±0.02 eV):

- C=CCO/C=C/C(C)(C)C: 1.109
- COCC#CCC(C)(C)C: 1.673
- C=C(C)CC(=O)C(C)(C)C: 0.000
- CCCC(=O)/C=C/C(C)C: 0.007

C8H9FN2S (±0.02 eV):

- FCNC(=S)Nc1ccccc1: 0.000
- Cc1ccc(NC(=S)NF)cc1: 1.931